## Bonds broken and formed (computed, isolated molecules, 298.15 K, bond dissociation enthalpies in kcal/mol, ±0.5 kcal/mol)

CC#CC=C=CC(C)(C)C + chloromethane, CCl → methane, C + CC#CC=C=CC(C)(C)CCl: ΔH -4.0 kcal/mol
  broken: H-C in CC#CC=C=CC(C)(C)C 102.3, C-Cl in chloromethane, CCl 83.6
  formed: H-C in methane, C 104.7, C-Cl in CC#CC=C=CC(C)(C)CCl 85.2